Enthalpies of homolysis, calculated (isolated molecules, 298.15 K, machine-learned potential, ±0.4 kcal/mol)

C=NC(=O)CCCl:

{"bond": "C-N", "radicals_formed": "C=[N] + O=[C]CCCl", "enthalpy_of_homolysis_kcal_per_mol": 74.5}
{"bond": "C-C", "radicals_formed": "C=N[C]=O + [CH2]CCl", "enthalpy_of_homolysis_kcal_per_mol": 69.7}
{"bond": "C-C", "radicals_formed": "[CH2]C(=O)N=C + [CH2]Cl", "enthalpy_of_homolysis_kcal_per_mol": 83.2}
{"bond": "C-Cl", "radicals_formed": "[CH2]CC(=O)N=C + [Cl] (chlorine atom)", "enthalpy_of_homolysis_kcal_per_mol": 84.2}
{"bond": "C-H", "radicals_formed": "[CH]=NC(=O)CCCl + [H] (hydrogen atom)", "enthalpy_of_homolysis_kcal_per_mol": 98.4}
{"bond": "C-H", "radicals_formed": "C=NC(=O)[CH]CCl + [H] (hydrogen atom)", "enthalpy_of_homolysis_kcal_per_mol": 93.7}
{"bond": "C-H", "radicals_formed": "C=NC(=O)C[CH]Cl + [H] (hydrogen atom)", "enthalpy_of_homolysis_kcal_per_mol": 98.1}

C=NC(=O)CCOC:

{"bond": "C-N", "radicals_formed": "C=[N] + COCC[C]=O", "enthalpy_of_homolysis_kcal_per_mol": 74.6}
{"bond": "C-C", "radicals_formed": "C=N[C]=O + [CH2]COC", "enthalpy_of_homolysis_kcal_per_mol": 71.4}
{"bond": "C-C", "radicals_formed": "[CH2]C(=O)N=C + [CH2]OC", "enthalpy_of_homolysis_kcal_per_mol": 82.0}
{"bond": "C-O", "radicals_formed": "[CH2]CC(=O)N=C + C[O] (methoxy radical)", "enthalpy_of_homolysis_kcal_per_mol": 86.0}
{"bond": "C-O", "radicals_formed": "C=NC(=O)CC[O] + [CH3] (methyl radical)", "enthalpy_of_homolysis_kcal_per_mol": 84.5}
{"bond": "C-H", "radicals_formed": "[CH]=NC(=O)CCOC + [H] (hydrogen atom)", "enthalpy_of_homolysis_kcal_per_mol": 98.8}
{"bond": "C-H", "radicals_formed": "C=NC(=O)[CH]COC + [H] (hydrogen atom)", "enthalpy_of_homolysis_kcal_per_mol": 93.9}
{"bond": "C-H", "radicals_formed": "C=NC(=O)C[CH]OC + [H] (hydrogen atom)", "enthalpy_of_homolysis_kcal_per_mol": 95.4}
{"bond": "C-H", "radicals_formed": "[CH2]OCCC(=O)N=C + [H] (hydrogen atom)", "enthalpy_of_homolysis_kcal_per_mol": 96.5}

C=NC(=O)CCl:

{"bond": "C-N", "radicals_formed": "C=[N] + O=[C]CCl", "enthalpy_of_homolysis_kcal_per_mol": 73.1}
{"bond": "C-C", "radicals_formed": "C=N[C]=O + [CH2]Cl", "enthalpy_of_homolysis_kcal_per_mol": 65.4}
{"bond": "C-Cl", "radicals_formed": "[CH2]C(=O)N=C + [Cl] (chlorine atom)", "enthalpy_of_homolysis_kcal_per_mol": 75.7}
{"bond": "C-H", "radicals_formed": "[CH]=NC(=O)CCl + [H] (hydrogen atom)", "enthalpy_of_homolysis_kcal_per_mol": 98.9}
{"bond": "C-H", "radicals_formed": "C=NC(=O)[CH]Cl + [H] (hydrogen atom)", "enthalpy_of_homolysis_kcal_per_mol": 90.2}

C=NC(=O)CF:

{"bond": "C-N", "radicals_formed": "C=[N] + O=[C]CF", "enthalpy_of_homolysis_kcal_per_mol": 73.5}
{"bond": "C-C", "radicals_formed": "C=N[C]=O + [CH2]F", "enthalpy_of_homolysis_kcal_per_mol": 67.8}
{"bond": "C-F", "radicals_formed": "[CH2]C(=O)N=C + [F] (fluorine atom)", "enthalpy_of_homolysis_kcal_per_mol": 103.0}
{"bond": "C-H", "radicals_formed": "[CH]=NC(=O)CF + [H] (hydrogen atom)", "enthalpy_of_homolysis_kcal_per_mol": 98.4}
{"bond": "C-H", "radicals_formed": "C=NC(=O)[CH]F + [H] (hydrogen atom)", "enthalpy_of_homolysis_kcal_per_mol": 91.1}

C=NC(=O)CO:

{"bond": "C-N", "radicals_formed": "C=[N] + O=[C]CO", "enthalpy_of_homolysis_kcal_per_mol": 75.8}
{"bond": "C-C", "radicals_formed": "C=N[C]=O + [CH2]O", "enthalpy_of_homolysis_kcal_per_mol": 68.2}
{"bond": "C-O", "radicals_formed": "[CH2]C(=O)N=C + [OH] (hydroxyl radical)", "enthalpy_of_homolysis_kcal_per_mol": 89.9}
{"bond": "C-H", "radicals_formed": "[CH]=NC(=O)CO + [H] (hydrogen atom)", "enthalpy_of_homolysis_kcal_per_mol": 98.6}
{"bond": "C-H", "radicals_formed": "C=NC(=O)[CH]O + [H] (hydrogen atom)", "enthalpy_of_homolysis_kcal_per_mol": 80.8}
{"bond": "O-H", "radicals_formed": "C=NC(=O)C[O] + [H] (hydrogen atom)", "enthalpy_of_homolysis_kcal_per_mol": 109.0}

C=NC(=O)COC:

{"bond": "C-N", "radicals_formed": "C=[N] + COC[C]=O", "enthalpy_of_homolysis_kcal_per_mol": 73.0}
{"bond": "C-C", "radicals_formed": "C=N[C]=O + [CH2]OC", "enthalpy_of_homolysis_kcal_per_mol": 64.7}
{"bond": "C-O", "radicals_formed": "[CH2]C(=O)N=C + C[O] (methoxy radical)", "enthalpy_of_homolysis_kcal_per_mol": 78.0}
{"bond": "C-O", "radicals_formed": "C=NC(=O)C[O] + [CH3] (methyl radical)", "enthalpy_of_homolysis_kcal_per_mol": 84.2}
{"bond": "C-H", "radicals_formed": "[CH]=NC(=O)COC + [H] (hydrogen atom)", "enthalpy_of_homolysis_kcal_per_mol": 98.2}
{"bond": "C-H", "radicals_formed": "C=NC(=O)[CH]OC + [H] (hydrogen atom)", "enthalpy_of_homolysis_kcal_per_mol": 83.4}
{"bond": "C-H", "radicals_formed": "[CH2]OCC(=O)N=C + [H] (hydrogen atom)", "enthalpy_of_homolysis_kcal_per_mol": 97.2}

C=NC(=O)CS:

{"bond": "C-N", "radicals_formed": "C=[N] + O=[C]CS", "enthalpy_of_homolysis_kcal_per_mol": 73.5}
{"bond": "C-C", "radicals_formed": "C=N[C]=O + [CH2]S", "enthalpy_of_homolysis_kcal_per_mol": 62.8}
{"bond": "C-S", "radicals_formed": "[CH2]C(=O)N=C + [SH] (sulfanyl radical)", "enthalpy_of_homolysis_kcal_per_mol": 68.2}
{"bond": "C-H", "radicals_formed": "[CH]=NC(=O)CS + [H] (hydrogen atom)", "enthalpy_of_homolysis_kcal_per_mol": 98.3}
{"bond": "C-H", "radicals_formed": "C=NC(=O)[CH]S + [H] (hydrogen atom)", "enthalpy_of_homolysis_kcal_per_mol": 81.8}
{"bond": "S-H", "radicals_formed": "C=NC(=O)C[S] + [H] (hydrogen atom)", "enthalpy_of_homolysis_kcal_per_mol": 87.3}

C=NC(=O)CS(C)=O:

{"bond": "C-N", "radicals_formed": "C=[N] + CS(=O)C[C]=O", "enthalpy_of_homolysis_kcal_per_mol": 76.0}
{"bond": "C-C", "radicals_formed": "C=N[C]=O + [CH2]S(C)=O", "enthalpy_of_homolysis_kcal_per_mol": 70.2}
{"bond": "C-S", "radicals_formed": "[CH2]C(=O)N=C + C[S]=O", "enthalpy_of_homolysis_kcal_per_mol": 48.8}
{"bond": "C-S", "radicals_formed": "C=NC(=O)C[S]=O + [CH3] (methyl radical)", "enthalpy_of_homolysis_kcal_per_mol": 56.3}
{"bond": "C-H", "radicals_formed": "[CH]=NC(=O)CS(C)=O + [H] (hydrogen atom)", "enthalpy_of_homolysis_kcal_per_mol": 100.9}
{"bond": "C-H", "radicals_formed": "C=NC(=O)[CH]S(C)=O + [H] (hydrogen atom)", "enthalpy_of_homolysis_kcal_per_mol": 95.3}
{"bond": "C-H", "radicals_formed": "[CH2]S(=O)CC(=O)N=C + [H] (hydrogen atom)", "enthalpy_of_homolysis_kcal_per_mol": 102.3}